# Reaction energies, computed (gas phase, 298.15 K, ±3 kJ/mol)

reaction: type, reaction enthalpy (kJ/mol), ΔG (kJ/mol)
Cc1ccc(C2OC2C(N)=O)cc1 + ClCl → Cc1ccc(C2OC2C(N)=O)cc1Cl + Cl: chlorination of the aromatic ring, -125.4, -120.1
Cc1ccc(C2OC2C(N)=O)cc1 + ClCl → Cc1ccc(C2(Cl)OC2C(N)=O)cc1 + Cl: chlorination of a saturated carbon, -120.3, -117.6
Cc1ccc(C2OC2C(N)=O)cc1 + O[N+](=O)[O-] → Cc1ccc(C2OC2C(N)=O)c([N+](=O)[O-])c1 + O: nitration of the aromatic ring with nitric acid, -115.0, -107.4
Cc1ccc(C2OC2C(N)=O)cc1 + O → Cc1ccc(C(O)C(O)C(N)=O)cc1: opening of the epoxide with water, -95.9, -47.3
Cc1ccc(C2OC2C2CO2)cc1 + O → Cc1ccc(C(O)C(O)C2CO2)cc1: opening of the epoxide with water, -91.8, -46.0
Cc1ccc(C2OC2C2CO2)cc1 + O → Cc1ccc(C2OC2C(O)CO)cc1: opening of the epoxide with water, -101.0, -54.9
Cc1ccc(C2OC2C2CO2)cc1 + ClCl → Cc1ccc(C2OC2C2OC2Cl)cc1 + Cl: chlorination of a saturated carbon, -128.2, -125.4
Cc1ccc(C2OC2C2CO2)cc1 + ClCl → Cc1ccc(C2OC2C2CO2)cc1Cl + Cl: chlorination of the aromatic ring, -124.0, -119.2
Cc1ccc(C2OC2N(C)C)cc1 + O[N+](=O)[O-] → Cc1ccc(C2OC2N(C)C)c([N+](=O)[O-])c1 + O: nitration of the aromatic ring with nitric acid, -119.8, -111.4
Cc1ccc(C2OC2N(C)C)cc1 + ClCl → Cc1ccc(C2(Cl)OC2N(C)C)cc1 + Cl: chlorination of a saturated carbon, -124.7, -121.2
Cc1ccc(C2OC2N(C)C)cc1 + O → Cc1ccc(C(O)C(O)N(C)C)cc1: opening of the epoxide with water, -93.7, -46.9
Cc1ccc(C2OC2N(C)C)cc1 + ClCl → Cc1ccc(C2OC2N(C)C)c(Cl)c1 + Cl: chlorination of the aromatic ring, -124.8, -121.7